## Calculated electron affinities of radicals (gas phase, 298.15 K, from a machine-learned potential, ±0.5 kcal/mol)

radical	anion	electron affinity (kcal/mol)
CN([CH]S(C)=O)N=O	CN([CH-]S(C)=O)N=O	46.1
[CH2]S(=O)CN(C)N=O	[CH2-]S(=O)CN(C)N=O	50.4